Computed positions (Å), molecules relaxed and distorted. Atoms in the order of the SMILES, hydrogens last

## FC(F)[C@@H]1C[C@@H]2CCC[C@H]1C2

9917 meV higher:
atom x y z
F1 3.154 -0.463 -0.664
C2 2.021 0.271 -1.351
F3 2.322 0.658 -2.655
C4 0.964 -0.516 -1.138
C5 -0.530 -0.030 -1.461
C6 -1.583 -0.333 -0.443
C7 -1.814 0.819 0.792
C8 -0.174 1.431 1.201
C9 0.645 0.033 1.409
C10 0.411 -1.136 0.519
C11 -1.106 -1.456 0.388
H12 1.948 1.282 -0.599
H13 0.899 -1.493 -1.744
H14 -0.809 -0.390 -2.257
H15 -0.420 1.005 -1.493
H16 -2.495 -0.618 -0.714
H17 -2.215 1.786 0.277
H18 -2.320 0.659 1.467
H19 0.245 1.869 0.421
H20 -0.333 2.096 2.164
H21 1.740 0.415 1.636
H22 0.141 -0.404 2.652
H23 1.136 -1.745 0.893
H24 -1.005 -2.463 -0.359
H25 -1.387 -1.897 1.565

Relaxed:
atom x y z
F1 3.116 -0.297 -0.784
C2 1.977 0.322 -1.207
F3 2.140 0.576 -2.536
C4 0.793 -0.575 -0.999
C5 -0.553 0.047 -1.451
C6 -1.545 -0.268 -0.312
C7 -1.624 0.878 0.699
C8 -0.232 1.299 1.170
C9 0.671 0.103 1.488
C10 0.558 -1.025 0.455
C11 -0.901 -1.477 0.372
H12 1.919 1.283 -0.698
H13 0.999 -1.466 -1.597
H14 -0.877 -0.399 -2.390
H15 -0.467 1.120 -1.627
H16 -2.541 -0.487 -0.697
H17 -2.137 1.736 0.260
H18 -2.225 0.549 1.551
H19 0.229 1.908 0.390
H20 -0.309 1.947 2.044
H21 1.707 0.433 1.585
H22 0.389 -0.316 2.458
H23 1.237 -1.832 0.726
H24 -0.990 -2.371 -0.249
H25 -1.336 -1.692 1.349

## C=C(/C=C\c1ccc(Cl)cc1)c1cccs1

Relaxed:
atom x y z
C1 3.315 -0.286 -1.223
C2 2.268 -0.161 -0.389
C3 2.163 1.038 0.467
C4 1.061 1.707 0.848
C5 -0.331 1.474 0.442
C6 -1.358 1.681 1.366
C7 -2.685 1.440 1.034
C8 -2.989 1.007 -0.249
Cl9 -4.638 0.697 -0.675
C10 -1.992 0.831 -1.201
C11 -0.671 1.069 -0.851
C12 1.260 -1.221 -0.265
C13 0.529 -1.572 0.841
C14 -0.353 -2.659 0.602
C15 -0.287 -3.111 -0.685
S16 0.847 -2.219 -1.607
H17 3.449 -1.169 -1.832
H18 4.053 0.499 -1.303
H19 3.113 1.419 0.822
H20 1.209 2.532 1.536
H21 -1.115 2.018 2.365
H22 -3.474 1.585 1.756
H23 -2.252 0.512 -2.200
H24 0.103 0.945 -1.595
H25 0.622 -1.061 1.787
H26 -1.006 -3.083 1.348
H27 -0.843 -3.913 -1.139

3761 meV higher:
atom x y z
C1 3.315 -0.286 -1.223
C2 1.953 -0.123 -0.138
C3 2.163 1.038 0.467
C4 1.061 1.707 0.848
C5 -0.331 1.474 0.442
C6 -1.358 1.681 1.366
C7 -2.685 1.440 1.034
C8 -2.989 1.007 -0.249
Cl9 -4.638 0.697 -0.675
C10 -1.992 0.831 -1.201
C11 -0.671 1.069 -0.851
C12 1.260 -1.221 -0.265
C13 0.529 -1.572 0.841
C14 -0.353 -2.659 0.602
C15 -0.287 -3.111 -0.685
S16 0.847 -2.219 -1.607
H17 3.449 -1.169 -1.832
H18 4.053 0.499 -1.303
H19 3.113 1.419 0.822
H20 1.209 2.532 1.536
H21 -1.115 2.018 2.365
H22 -3.474 1.585 1.756
H23 -2.252 0.512 -2.200
H24 0.103 0.945 -1.595
H25 0.622 -1.061 1.787
H26 -1.006 -3.083 1.348
H27 -0.843 -3.913 -1.139

## C/C=C\OS(=O)(=O)O

Relaxed:
atom x y z
C1 -1.930 -0.990 -0.563
C2 -1.138 -0.927 0.700
C3 0.118 -0.519 0.810
O4 0.827 -0.141 -0.339
S5 1.997 0.900 -0.174
O6 2.696 0.644 1.024
O7 2.618 0.954 -1.440
O8 1.215 2.244 0.075
H9 -1.348 -0.648 -1.414
H10 -2.257 -2.011 -0.759
H11 -2.825 -0.374 -0.484
H12 -1.606 -1.247 1.621
H13 0.694 -0.485 1.721
H14 0.938 2.601 -0.778

2716 meV higher:
atom x y z
C1 -1.971 -1.113 -0.649
C2 -1.147 -0.920 0.759
C3 0.147 -0.586 0.792
O4 0.836 -0.087 -0.308
S5 2.078 1.034 -0.215
O6 2.747 0.761 1.018
O7 2.598 1.048 -1.582
O8 1.215 2.233 -0.008
H9 -1.342 -0.548 -1.388
H10 -2.270 -1.973 -0.684
H11 -2.869 -0.261 -0.549
H12 -1.585 -1.298 1.645
H13 0.811 -0.554 1.707
H14 0.940 2.628 -0.702

## O=C1CCO1

572 meV higher:
atom x y z
O1 1.609 1.618 0.710
C2 0.738 0.858 0.310
C3 0.427 -0.702 0.046
C4 -0.876 -0.152 -0.315
O5 -0.583 1.233 0.014
H6 1.103 -0.935 -0.803
H7 0.626 -1.253 0.945
H8 -1.765 -0.497 0.372
H9 -1.237 -0.201 -1.339

Relaxed:
atom x y z
O1 1.588 1.557 0.750
C2 0.708 0.866 0.361
C3 0.478 -0.606 0.055
C4 -0.928 -0.136 -0.315
O5 -0.564 1.243 0.015
H6 1.091 -0.983 -0.758
H7 0.561 -1.252 0.923
H8 -1.732 -0.476 0.330
H9 -1.203 -0.214 -1.362